Bond strengths (calculated, isolated molecules, 298.15 K, from a machine-learned potential, ±0.5 kcal/mol)

COC(=O)CCCC#N:

bond: radicals formed, bond dissociation enthalpy (kcal/mol)
C-O: [CH3] + N#CCCCC([O])=O, 89.2
C-O: C[O] + N#CCCC[C]=O, 101.3
C-C: CO[C]=O + [CH2]CCC#N, 95.0
C-C: [CH2]C(=O)OC + [CH2]CC#N, 88.3
C-C: [CH2]CC(=O)OC + [CH2]C#N, 84.4
C-C: [CH2]CCC(=O)OC + [C]#N, 122.4
C-H: [CH2]OC(=O)CCCC#N + [H], 99.7
C-H: COC(=O)[CH]CCC#N + [H], 95.5
C-H: COC(=O)C[CH]CC#N + [H], 101.1
C-H: COC(=O)CC[CH]C#N + [H], 93.7

C=CCNC(=O)CS:

C-C: [CH]=C + [CH2]NC(=O)CS, 93.5
C-N: [CH2]C=C + [NH]C(=O)CS, 82.7
C-N: C=CC[NH] + O=[C]CS, 98.2
C-C: C=CCN[C]=O + [CH2]S, 81.8
C-S: [CH2]C(=O)NCC=C + [SH], 71.7
C-H: [CH]=CCNC(=O)CS + [H], 111.1
C-H: C=[C]CNC(=O)CS + [H], 109.4
C-H: C=C[CH]NC(=O)CS + [H], 79.1
N-H: C=CC[N]C(=O)CS + [H], 109.0
C-H: C=CCNC(=O)[CH]S + [H], 88.6
S-H: C=CCNC(=O)C[S] + [H], 86.9

NCc1cnccc1F:

C-N: [NH2] + [CH2]c1cnccc1F, 73.8
C-C: [CH2]N + Fc1[c]cncc1, 98.7
C-F: NCc1[c]ccnc1 + [F], 126.4
N-H: [NH]Cc1cnccc1F + [H], 100.6
C-H: N[CH]c1cnccc1F + [H], 80.7
C-H: NCc1[c]nccc1F + [H], 107.6
C-H: NCc1cn[c]cc1F + [H], 107.8
C-H: NCc1cnc[c]c1F + [H], 115.5

C=CC=CC(=C)C:

C-C: [CH]=C + [CH]=CC(=C)C, 116.9
C-C: [CH]=CC=C + C=[C]C, 115.1
C-C: C=[C]C=CC=C + [CH3], 87.3
C-H: [CH]=CC=CC(=C)C + [H], 111.8
C-H: C=[C]C=CC(=C)C + [H], 98.9
C-H: C=C[C]=CC(=C)C + [H], 102.8
C-H: C=CC=[C]C(=C)C + [H], 105.0
C-H: [CH]=C(C)C=CC=C + [H], 112.7
C-H: [CH2]C(=C)C=CC=C + [H], 90.9